Geometry (computed, gas phase, Å, at the energy minimum)

**C[Si](C)(C)COCOCCC#N, C8H17NO2Si**

Rotational constants (GHz): 1.121, 0.506, 0.409

29
C[Si](C)(C)COCOCCC#N
C 0.9044 1.4526 1.3100
O -0.5245 -0.7393 -2.5438
H 2.3588 -1.4207 1.9463
H 1.1581 -2.1860 2.9873
H 0.9006 0.6787 -2.0725
H -0.2440 2.4227 -3.4930
H -2.0196 0.6194 2.5052
H -1.6695 -0.9267 3.2834
C -1.2391 0.0325 2.9916
H 1.1474 -1.9411 -2.4197
H -1.4899 1.2361 -3.8887
C 1.5502 -1.2249 2.6517
H 1.7062 1.3127 0.5828
O 0.6644 -1.2610 -0.6100
C -1.4847 1.8842 -1.9047
C -0.7670 1.5378 -3.1319
H 1.3137 2.0049 2.1574
N -2.0212 2.1466 -0.9151
H -0.4093 -2.5734 -1.7744
C 0.2213 0.4112 -2.8836
H -1.2242 -0.5188 -0.1408
C -0.4194 -1.0991 0.3203
C 0.2410 -1.7009 -1.8589
H 0.1259 2.0626 0.8500
H 0.8041 0.2303 -3.7917
Si 0.2178 -0.1949 1.8481
H -0.8285 -2.0856 0.5730
H 1.9740 -0.7157 3.5185
H -0.9471 0.5557 3.9032

**C[Si](C)(C)COCOCCc1ccccc1, C13H22O2Si**

Rotational constants (GHz): 0.777, 0.203, 0.176

38
C[Si](C)(C)COCOCCc1ccccc1
H -3.5937 4.2924 -2.6563
H 4.8078 -1.4219 1.3440
H 0.7814 -2.6096 -2.0254
H 4.2284 -0.4855 -0.0330
H 0.6228 1.0449 1.6759
C -2.7333 0.8057 -1.1800
H -2.2590 -0.5036 0.4499
C -1.0326 -1.0049 -1.2160
C 4.2677 -0.5189 1.0559
O -0.7103 -2.2660 -0.6486
H -0.2502 -0.2782 -0.9860
Si 2.5452 -0.5137 1.7679
C 2.5958 -0.6846 3.6275
H 0.5549 -1.9596 1.4615
C -2.4285 3.2085 -1.2130
H 1.5911 -0.6930 4.0526
H 1.5808 1.1292 0.1942
C 0.5935 -2.6696 -0.9505
H 3.1388 0.1472 4.0785
H -3.1260 -1.2799 -0.8696
H -1.1018 -1.0963 -2.3060
H 2.1452 1.9349 1.6598
H 4.8435 0.3403 1.4024
C -2.1224 1.9597 -0.6860
C 1.5800 -1.9763 1.0756
H 0.6725 -3.6997 -0.5965
C -3.9671 2.1797 -2.7469
O 1.5654 -1.8619 -0.3524
H -4.1395 0.0447 -2.6069
H 2.0194 -2.9399 1.3635
C -2.3562 -0.5446 -0.6361
H -1.9483 4.0922 -0.8165
C 1.6405 1.0454 1.2801
C -3.6566 0.9315 -2.2163
C -3.3528 3.3217 -2.2468
H 3.0944 -1.6070 3.9285
H -1.4020 1.8774 0.1188
H -4.6886 2.2594 -3.5480

**Cc1ccc(COCOCCCO)cc1, C12H18O3**

Rotational constants (GHz): 1.148, 0.307, 0.268

33
Cc1ccc(COCOCCCO)cc1
H -1.5189 -0.7662 1.3649
C 4.1712 2.4984 1.2339
O -1.6641 -1.5454 1.9135
H -4.1181 -0.8204 1.2535
O -2.1424 0.1192 -0.2423
H 1.8930 0.8877 -2.5053
C 2.4117 0.6957 1.3074
C 2.9755 1.6471 -0.8158
C 1.2702 -0.0593 -0.6842
H 3.5665 2.3316 -1.4110
H -3.9648 -0.1950 -1.1575
C -3.6889 -1.5210 0.5355
H -2.1066 -2.9726 0.4742
H -0.2357 -1.5712 -0.6161
H -0.7839 1.4499 -0.8290
C 1.4639 -0.1181 0.6921
C 3.1760 1.5922 0.5657
H 0.7110 -1.5650 -2.1104
C -1.4472 0.7243 -1.3001
H -2.7601 -1.4715 -1.4060
H 0.8739 -0.8048 1.2872
H 2.5534 0.6337 2.3787
H 4.5649 2.0467 2.1425
H -2.1403 1.2141 -1.9862
C -3.1710 -0.7723 -0.6737
H 5.0062 2.7202 0.5716
H -4.4877 -2.1867 0.2016
H -3.0539 -3.0075 1.9605
C 2.0379 0.8323 -1.4341
H 3.7070 3.4461 1.5093
C 0.2467 -0.9304 -1.3579
C -2.6086 -2.3439 1.2209
O -0.7368 -0.1879 -2.0834

**ClCCOCOCBr, C4H8BrClO2**

Rotational constants (GHz): 2.144, 0.457, 0.403

16
ClCCOCOCBr
O 0.7287 -1.2440 -1.0675
O -0.4981 -0.3353 0.6941
Cl 0.4284 2.6310 0.6139
C 1.9506 -0.7776 -0.6299
H -2.2979 0.2711 -0.1095
C -0.1965 -1.4857 -0.0278
C -1.2561 0.6050 -0.0456
H -1.4665 1.8048 1.7219
H 2.5294 -0.4824 -1.4941
C -1.2085 1.9244 0.6742
H -0.8568 0.7128 -1.0555
Br 3.0173 -2.1839 0.2543
H 0.2190 -2.1953 0.6859
H -1.8812 2.6365 0.2057
H 1.8633 0.0133 0.1081
H -1.0749 -1.8948 -0.5282